## Vibrations of O=C(F)C[C@@H]1CO1, C4H5FO2 (calculated, gas phase, harmonic)

Harmonic vibrations (cm^-1): 53, 77, 163, 345, 378, 455, 552, 650, 834, 874, 895, 915, 1010, 1087, 1123, 1140, 1166, 1183, 1238, 1296, 1372, 1454, 1472, 1540, 1894, 3066, 3110, 3118, 3155, 3216
Zero-point energy: 232 kJ/mol
Entropy at 298.15 K (vibrations below 60 cm^-1 counted as 60): 348.7 J/(mol K)
Rotational constants (GHz): 7.003, 1.484, 1.322